**Reaction thermochemistry, computed (isolated molecules, 298.15 K, machine-learned potential, ±0.02 eV)**

reaction	type	ΔH (eV)
CS(=O)CCN=O + chlorine, ClCl ⇌ O=NCCS(=O)CCl + hydrogen chloride, Cl	chlorination of a saturated carbon	-1.078
CS(=O)CCN=O + methane, C ⇌ CCS(C)=O + CN=O	exchange of groups with methane	0.109
CS(=O)CCN=O + chlorine, ClCl ⇌ CS(=O)CC(Cl)N=O + hydrogen chloride, Cl	chlorination of a saturated carbon	-1.140
CS(=O)CCN=O + methane, C ⇌ CCN=O + dimethyl sulfoxide, CS(C)=O	exchange of groups with methane	0.070